Electron affinities of radicals (computed, gas phase, 298.15 K, ±0.6 kcal/mol):

| radical | anion | electron affinity (kcal/mol) |
| --- | --- | --- |
| O=C1[CH]C(c2ccc(F)cc2)C(=O)N1 | O=C1[CH-]C(c2ccc(F)cc2)C(=O)N1 | 56.7 |
| O=C1C[C](c2ccc(F)cc2)C(=O)N1 | O=C1C[C-](c2ccc(F)cc2)C(=O)N1 | 55.5 |
| O=C1CC(c2ccc(F)cc2)C(=O)[N]1 | O=C1CC(c2ccc(F)cc2)C(=O)[N-]1 | 99.2 |
| O=C1[CH]C(c2ccc([N+](=O)[O-])cc2)C(=O)N1 | O=C1[CH-]C(c2ccc([N+](=O)[O-])cc2)C(=O)N1 | 63.1 |
| O=C1C[C](c2ccc([N+](=O)[O-])cc2)C(=O)N1 | O=C1C[C-](c2ccc([N+](=O)[O-])cc2)C(=O)N1 | 70.7 |
| O=C1CC(c2ccc([N+](=O)[O-])cc2)C(=O)[N]1 | O=C1CC(c2ccc([N+](=O)[O-])cc2)C(=O)[N-]1 | 105.6 |
| O=C1[CH]C(c2cccs2)C(=O)N1 | O=C1[CH-]C(c2cccs2)C(=O)N1 | 56.3 |
| O=C1C[C](c2cccs2)C(=O)N1 | O=C1C[C-](c2cccs2)C(=O)N1 | 50.9 |
| O=C1CC(c2cccs2)C(=O)[N]1 | O=C1CC(c2cccs2)C(=O)[N-]1 | 99.2 |
| O=C1[CH]CC(=O)N1 | O=C1[CH-]CC(=O)N1 | 48.7 |
| O=C1CCC(=O)[N]1 | O=C1CCC(=O)[N-]1 | 94.0 |
| O=C1[N]C(=O)C(Br)C1S | O=C1[N-]C(=O)C(Br)C1S | 109.2 |
| O=C1NC(=O)C(S)[C]1Br | O=C1NC(=O)C(S)[C-]1Br | 62.1 |
| O=C1NC(=O)C(Br)C1[S] | O=C1NC(=O)C(Br)C1[S-] | 76.1 |
| O=C1[N]C(=O)C(C(=O)O)C1CCl | O=C1[N-]C(=O)C(C(=O)O)C1CCl | 115.4 |
| O=C(O)[C]1C(=O)NC(=O)C1CCl | O=C(O)[C-]1C(=O)NC(=O)C1CCl | 81.9 |
| [O]C(=O)C1C(=O)NC(=O)C1CCl | O=C1NC(=O)C(C(=O)[O-])C1CCl | 98.0 |
| O=C1[N]C(=O)C(C(F)(F)F)C1CF | O=C1[N-]C(=O)C(C(F)(F)F)C1CF | 108.0 |
| O=C1NC(=O)C(CF)[C]1C(F)(F)F | O=C1NC(=O)C(CF)[C-]1C(F)(F)F | 73.1 |
| O=C1NC(=O)C(C(F)(F)F)[C]1CF | O=C1NC(=O)C(C(F)(F)F)[C-]1CF | 70.1 |
| O=C1[N]C(=O)C(C(F)(F)F)C1c1ccccc1 | O=C1[N-]C(=O)C(C(F)(F)F)C1c1ccccc1 | 106.8 |
| O=C1NC(=O)C(c2ccccc2)[C]1C(F)(F)F | O=C1NC(=O)C(c2ccccc2)[C-]1C(F)(F)F | 72.8 |
| O=C1NC(=O)C(C(F)(F)F)[C]1c1ccccc1 | O=C1NC(=O)C(C(F)(F)F)[C-]1c1ccccc1 | 62.7 |